Conformers, calculated (isolated molecules, atoms numbered as in the SMILES, hydrogens last, machine-learned potential, ±0.4 kJ/mol)

**CC(=O)N[C@H]1CC[C@@H](N(C)C)CC1**

conformer: shape, ΔE (kJ/mol)
1: C1-C2-N4-C5 -178°; C2-N4-C5-C6 83°; C7-C8-N9-C10 -179°; N4 on C5 equatorial; N9 on C8 axial, 0.00
2: C1-C2-N4-C5 180°; C2-N4-C5-C6 158°; C7-C8-N9-C10 -60°; N4 on C5 axial; N9 on C8 equatorial, 4.46
3: C1-C2-N4-C5 179°; C2-N4-C5-C6 78°; C7-C8-N9-C10 54°; N4 on C5 axial; N9 on C8 equatorial, 4.92
4: C1-C2-N4-C5 11°; C2-N4-C5-C6 74°; C7-C8-N9-C10 -179°; N4 on C5 equatorial; N9 on C8 axial, 13.88
5: C1-C2-N4-C5 176°; C2-N4-C5-C6 158°; C7-C8-N9-C10 -70°; N4 on C5 equatorial; N9 on C8 axial, 21.37

**CC(=O)N[C@H]1CC[C@H](N(C)C)CC1**

1: C1-C2-N4-C5 -175°; C2-N4-C5-C6 81°; C7-C8-N9-C10 72°; N4 on C5 equatorial; N9 on C8 equatorial, 0.00
2: C1-C2-N4-C5 -177°; C2-N4-C5-C6 78°; C7-C8-N9-C10 58°; N4 on C5 equatorial; N9 on C8 equatorial, 0.40
3: C1-C2-N4-C5 -178°; C2-N4-C5-C6 -63°; C7-C8-N9-C10 58°; N4 on C5 equatorial; N9 on C8 equatorial, 7.15
4: C1-C2-N4-C5 13°; C2-N4-C5-C6 84°; C7-C8-N9-C10 58°; N4 on C5 equatorial; N9 on C8 equatorial, 10.42
5: C1-C2-N4-C5 13°; C2-N4-C5-C6 85°; C7-C8-N9-C10 73°; N4 on C5 equatorial; N9 on C8 equatorial, 10.67

**O=C(Oc1cccnc1)C1CCCCC1**

1: O1-C2-O3-C4 1°; C2-O3-C4-C5 -55°; O1-C2-C10-C11 -99°; C2 on C10 equatorial, 0.00
2: O1-C2-O3-C4 0°; C2-O3-C4-C5 52°; O1-C2-C10-C11 -106°; C2 on C10 equatorial, 0.01
3: O1-C2-O3-C4 -2°; C2-O3-C4-C5 123°; O1-C2-C10-C11 105°; C2 on C10 equatorial, 1.36
4: O1-C2-O3-C4 0°; C2-O3-C4-C5 -120°; O1-C2-C10-C11 74°; C2 on C10 equatorial, 2.44
5: O1-C2-O3-C4 0°; C2-O3-C4-C5 -122°; O1-C2-C10-C11 108°; C2 on C10 equatorial, 4.17

**CC[P@@](C)c1ccc(P(C)C)c(S(C)(=O)=O)c1**

1: C1-C2-P3-C4 -173°; C2-P3-C5-C6 125°; C7-C8-P9-C10 11°; C8-C12-S13-C14 73°, 0.00
2: C1-C2-P3-C4 73°; C2-P3-C5-C6 111°; C7-C8-P9-C10 11°; C8-C12-S13-C14 72°, 2.53
3: C1-C2-P3-C4 72°; C2-P3-C5-C6 -171°; C7-C8-P9-C10 11°; C8-C12-S13-C14 73°, 4.12
4: C1-C2-P3-C4 69°; C2-P3-C5-C6 22°; C7-C8-P9-C10 11°; C8-C12-S13-C14 73°, 4.44
5: C1-C2-P3-C4 180°; C2-P3-C5-C6 -1°; C7-C8-P9-C10 11°; C8-C12-S13-C14 74°, 4.60

**N[C@@](O)(CS)c1ccncc1**

1: H12-N1-C2-O3 -65°; N1-C2-O3-H14 61°; N1-C2-C4-S5 -65°; C2-C4-S5-H17 -85°; N1-C2-C6-C7 143°, 0.00
2: H12-N1-C2-O3 169°; N1-C2-O3-H14 71°; N1-C2-C4-S5 -65°; C2-C4-S5-H17 58°; N1-C2-C6-C7 -55°, 4.76
3: H12-N1-C2-O3 77°; N1-C2-O3-H14 36°; N1-C2-C4-S5 60°; C2-C4-S5-H17 68°; N1-C2-C6-C7 151°, 5.53
4: H12-N1-C2-O3 -170°; N1-C2-O3-H14 -55°; N1-C2-C4-S5 59°; C2-C4-S5-H17 69°; N1-C2-C6-C7 -16°, 8.56
5: H12-N1-C2-O3 -48°; N1-C2-O3-H14 -69°; N1-C2-C4-S5 64°; C2-C4-S5-H17 -55°; N1-C2-C6-C7 -22°, 9.41

**N#Cc1ccc([C@@H](O)/C=C\C(=O)C(F)(F)F)cc1**

1: C5-C6-C7-O8 143°; C6-C7-O8-H22 -62°; C6-C7-C9-C10 96°; C9-C10-C11-O12 -13°; C10-C11-C13-F14 60°, 0.00
2: C5-C6-C7-O8 139°; C6-C7-O8-H22 -61°; C6-C7-C9-C10 92°; C9-C10-C11-O12 -9°; C10-C11-C13-F14 -178°, 0.02
3: C5-C6-C7-O8 176°; C6-C7-O8-H22 -164°; C6-C7-C9-C10 164°; C9-C10-C11-O12 18°; C10-C11-C13-F14 58°; hydrogen bond O8-H···O12 2.05 Å, 0.29
4: C5-C6-C7-O8 151°; C6-C7-O8-H22 -172°; C6-C7-C9-C10 104°; C9-C10-C11-O12 -15°; C10-C11-C13-F14 60°, 2.02
5: C5-C6-C7-O8 19°; C6-C7-O8-H22 62°; C6-C7-C9-C10 -65°; C9-C10-C11-O12 -19°; C10-C11-C13-F14 -57°; hydrogen bond O8-H···O12 1.91 Å, 6.16